Computed tautomers (isolated molecules, 298.15 K, ±0.7 kcal/mol)

| tautomer A | tautomer B | ΔH (A to B) (kcal/mol) | ΔG (A to B) (kcal/mol) |
| --- | --- | --- | --- |
| C=C(O)OCNS(=O)(=O)c1cccc(N(C)C)c1 | CC(=O)OCNS(=O)(=O)c1cccc(N(C)C)c1 | -25.8 | -26.5 |
| C=C(O)OCNS(=O)(=O)c1cccc(N)c1 | CC(=O)OCNS(=O)(=O)c1cccc(N)c1 | -29.7 | -30.1 |
| CC(=O)OCNS(=O)(=O)C1=CC=CC(=O)C1 | CC(=O)OCNS(=O)(=O)c1cccc(O)c1 | -18.2 | -18.0 |
| C=C(O)OCNS(=O)(=O)c1cccc(O)c1 | CC(=O)OCNS(=O)(=O)c1cccc(O)c1 | -27.4 | -27.8 |
| C=C(O)OCNS(=O)(=O)C1=CC=CC(=O)C1 | CC(=O)OCNS(=O)(=O)c1cccc(O)c1 | -47.6 | -47.3 |
| C=C(O)OCNS(=O)(=O)c1cccc(S)c1 | CC(=O)OCNS(=O)(=O)c1cccc(S)c1 | -28.6 | -28.8 |
| CC(=O)OCNS(=O)(=O)C1=CC=CC(=S)C1 | CC(=O)OCNS(=O)(=O)c1cccc(S)c1 | -24.3 | -24.3 |
| C=C(O)OCNS(=O)(=O)C1=CC=CC(=S)C1 | CC(=O)OCNS(=O)(=O)c1cccc(S)c1 | -54.1 | -54.7 |
| C=C(O)OCNS(=O)(=O)c1ccccc1 | CC(=O)OCNS(=O)(=O)c1ccccc1 | -27.1 | -27.6 |
| C=C(O)Oc1cccc(S(=O)(=O)NCBr)c1 | CC(=O)Oc1cccc(S(=O)(=O)NCBr)c1 | -24.7 | -25.1 |